## Computed electron affinities of radicals (gas phase, 298.15 K, ±0.5 kcal/mol)

radical: anion; electron affinity (kcal/mol)
[CH2]C(=O)Nc1c[nH]c(OC)n1: [CH2-]C(=O)Nc1c[nH]c(OC)n1; 37.1
COC(=O)[CH]NC(=O)c1cccc(C)c1: COC(=O)[CH-]NC(=O)c1cccc(C)c1; 40.5
CC(C)c1cccc(C(=O)[CH]S)c1: CC(C)c1cccc(C(=O)[CH-]S)c1; 45.3
COc1nc([N]C(C)=O)c[nH]1: COc1nc([N-]C(C)=O)c[nH]1; 50.8
COC1=NC(NC(C)=O)=C[N]1: COc1nc(NC(C)=O)c[n-]1; 52.9
CN(C[CH]C(=O)O)N=O: CN(C[CH-]C(=O)O)N=O; 57.5
CC(C)c1cccc(C(=O)C[S])c1: CC(C)c1cccc(C(=O)C[S-])c1; 60.4
COC(=O)C[N]C(=O)c1cccc(C)c1: COC(=O)C[N-]C(=O)c1cccc(C)c1; 72.7
CCC1=NC=N[N]1: CCc1ncn[n-]1; 74.2
CCc1ncc(S([NH])(=O)=O)o1: CCc1ncc(S([NH-])(=O)=O)o1; 84.4
CN(CCC([O])=O)N=O: CN(CCC(=O)[O-])N=O; 90.2
[O]P(=O)(O)OCC=CCCc1ccccc1: O=P([O-])(O)OCC=CCCc1ccccc1; 98.9